Bond strengths (calculated, gas phase, 298.15 K, from a machine-learned potential, ±0.02 eV)

**CS(=O)(=O)c1nc(C=O)co1**

bond  radicals formed                   bond dissociation enthalpy (eV)
C-S   [CH3] + O=Cc1coc([S](=O)=O)n1     3.321
C-S   C[S](=O)=O + O=Cc1co[c]n1         3.478
C-H   CS(=O)(=O)c1nc([C]=O)co1 + [H]    3.989
C-C   CS(=O)(=O)c1n[c]co1 + [CH]=O      4.505
C-H   [CH2]S(=O)(=O)c1nc(C=O)co1 + [H]  4.568
C-H   CS(=O)(=O)c1nc(C=O)[c]o1 + [H]    5.341

**c1cncc(SC2CCNCC2)c1**

bond  radicals formed               bond dissociation enthalpy (eV)
C-S   [S]c1cccnc1 + [CH]1CCNCC1     2.954
C-S   [c]1cccnc1 + [S]C1CCNCC1      3.803
C-H   [CH]1CC(Sc2cccnc2)CCN1 + [H]  3.983
C-H   c1cncc(S[C]2CCNCC2)c1 + [H]   4.016
N-H   c1cncc(SC2CC[N]CC2)c1 + [H]   4.152
C-H   [CH]1CNCCC1Sc1cccnc1 + [H]    4.368
C-H   [c]1ncccc1SC1CCNCC1 + [H]     4.628
C-H   [c]1ccc(SC2CCNCC2)cn1 + [H]   4.660
C-H   [c]1ccncc1SC1CCNCC1 + [H]     4.845
C-H   [c]1cncc(SC2CCNCC2)c1 + [H]   4.891

**OCC1CCCC1O**

bond  radicals formed       bond dissociation enthalpy (eV)
C-C   [CH2]O + OC1[CH]CCC1  3.698
C-H   OCC1CCC[C]1O + [H]    3.976
C-H   O[CH]C1CCCC1O + [H]   4.059
C-O   OCC1[CH]CCC1 + [OH]   4.105
C-O   [OH] + [CH2]C1CCCC1O  4.129
C-H   OC[C]1CCCC1O + [H]    4.160
C-H   OCC1C[CH]CC1O + [H]   4.172
C-H   OCC1[CH]CCC1O + [H]   4.182
C-H   OCC1CC[CH]C1O + [H]   4.210
O-H   [O]C1CCCC1CO + [H]    4.543
O-H   [O]CC1CCCC1O + [H]    4.601